Enthalpies of homolysis of CSN1CC(CN)CC1=O, calculated (isolated molecules, 298.15 K, from a machine-learned potential, ±0.5 kcal/mol)

bond: radicals formed, enthalpy of homolysis (kcal/mol)
C-S: [CH3] + NCC1CC(=O)N([S])C1, 64.0
N-S: C[S] + NCC1C[N]C(=O)C1, 72.2
C-C: CSN1C[CH]CC1=O + [CH2]N, 81.2
C-N: [CH2]C1CC(=O)N(SC)C1 + [NH2], 86.1
C-H: CSN1CC([CH]N)CC1=O + [H], 92.1
C-H: CSN1[CH]C(CN)CC1=O + [H], 93.4
C-H: CSN1CC(CN)[CH]C1=O + [H], 95.1
C-H: [CH2]SN1CC(CN)CC1=O + [H], 95.3
C-H: CSN1C[C](CN)CC1=O + [H], 97.0
N-H: CSN1CC(C[NH])CC1=O + [H], 99.7